# Tautomers (calculated, gas phase, 298.15 K, machine-learned potential, ±0.6 kcal/mol)

{"tautomer_a": "C=C(O)c1cccc(C(=O)OCCN)c1", "tautomer_b": "CC(=O)c1cccc(C(=O)OCCN)c1", "delta_h_a_to_b_kcal_per_mol": -12.3, "delta_g_a_to_b_kcal_per_mol": -12.9}
{"tautomer_a": "COc1ccc(C=C(O)Br)cc1", "tautomer_b": "COc1ccc(CC(=O)Br)cc1", "delta_h_a_to_b_kcal_per_mol": -16.5, "delta_g_a_to_b_kcal_per_mol": -16.2}
{"tautomer_a": "C#CC(O)C=C(O)CCC=C", "tautomer_b": "C#CC(O)CC(=O)CCC=C", "delta_h_a_to_b_kcal_per_mol": -11.0, "delta_g_a_to_b_kcal_per_mol": -10.9}
{"tautomer_a": "C#CC(O)CC(O)=CCC=C", "tautomer_b": "C#CC(O)CC(=O)CCC=C", "delta_h_a_to_b_kcal_per_mol": -9.8, "delta_g_a_to_b_kcal_per_mol": -10.5}
{"tautomer_a": "C=c1ccc2cccc(=CO)c2c1", "tautomer_b": "Cc1ccc2cccc(C=O)c2c1", "delta_h_a_to_b_kcal_per_mol": -39.7, "delta_g_a_to_b_kcal_per_mol": -40.5}
{"tautomer_a": "C=c1ccc2c(c1)C(C=O)C=CC=2", "tautomer_b": "Cc1ccc2cccc(C=O)c2c1", "delta_h_a_to_b_kcal_per_mol": -42.4, "delta_g_a_to_b_kcal_per_mol": -42.2}
{"tautomer_a": "C=C(O)OC1=C(O)CCC(C(C)(C)C)C1", "tautomer_b": "CC(=O)OC1CC(C(C)(C)C)CCC1=O", "delta_h_a_to_b_kcal_per_mol": -32.9, "delta_g_a_to_b_kcal_per_mol": -33.5}
{"tautomer_a": "CC(=O)OC1=C(O)CCC(C(C)(C)C)C1", "tautomer_b": "CC(=O)OC1CC(C(C)(C)C)CCC1=O", "delta_h_a_to_b_kcal_per_mol": -9.0, "delta_g_a_to_b_kcal_per_mol": -8.9}
{"tautomer_a": "C=C(O)OC1CC(C(C)(C)C)CC=C1O", "tautomer_b": "CC(=O)OC1CC(C(C)(C)C)CCC1=O", "delta_h_a_to_b_kcal_per_mol": -35.7, "delta_g_a_to_b_kcal_per_mol": -36.5}
{"tautomer_a": "CC(=O)OC1CC(C(C)(C)C)CC=C1O", "tautomer_b": "CC(=O)OC1CC(C(C)(C)C)CCC1=O", "delta_h_a_to_b_kcal_per_mol": -6.7, "delta_g_a_to_b_kcal_per_mol": -7.2}
{"tautomer_a": "CN(C)CN=C(O)OCCO", "tautomer_b": "CN(C)CNC(=O)OCCO", "delta_h_a_to_b_kcal_per_mol": -19.8, "delta_g_a_to_b_kcal_per_mol": -19.2}